**Conformers, computed (gas phase, atoms numbered as in the SMILES, hydrogens last, ±0.4 kJ/mol)**

C[Si](C)(CO)[C@@H]1C[C@@H]([N+](=O)[O-])CO1:

conformer: shape | relative energy (kJ/mol)
- 1: C1-Si2-C4-O5 79°; Si2-C4-O5-H22 63°; C1-Si2-C6-C7 -32°; C7-C8-N9-O10 35°; hydrogen bond O5-H···O13 2.07 Å | 0.0
- 2: C1-Si2-C4-O5 60°; Si2-C4-O5-H22 177°; C1-Si2-C6-C7 -68°; C7-C8-N9-O10 36° | 2.2
- 3: C1-Si2-C4-O5 57°; Si2-C4-O5-H22 -178°; C1-Si2-C6-C7 -54°; C7-C8-N9-O10 180° | 2.4
- 4: C1-Si2-C4-O5 63°; Si2-C4-O5-H22 179°; C1-Si2-C6-C7 55°; C7-C8-N9-O10 -146° | 4.0
- 5: C1-Si2-C4-O5 -74°; Si2-C4-O5-H22 171°; C1-Si2-C6-C7 157°; C7-C8-N9-O10 3° | 7.0

C[Si](C)(CO)[C@@H]1C[C@H]([N+](=O)[O-])CO1:

- 1: C1-Si2-C4-O5 56°; Si2-C4-O5-H22 85°; C1-Si2-C6-C7 -53°; C7-C8-N9-O10 153°; hydrogen bond O5-H···O11 2.02 Å | 0.0
- 2: C1-Si2-C4-O5 173°; Si2-C4-O5-H22 176°; C1-Si2-C6-C7 172°; C7-C8-N9-O10 -26° | 4.5
- 3: C1-Si2-C4-O5 173°; Si2-C4-O5-H22 175°; C1-Si2-C6-C7 172°; C7-C8-N9-O10 112° | 5.0
- 4: C1-Si2-C4-O5 -65°; Si2-C4-O5-H22 174°; C1-Si2-C6-C7 57°; C7-C8-N9-O10 172° | 6.7
- 5: C1-Si2-C4-O5 -173°; Si2-C4-O5-H22 -65°; C1-Si2-C6-C7 63°; C7-C8-N9-O10 170° | 8.4

CC(C)(C)[C@@H]1CC[C@@H]1CN:

- 1: C1-C2-C5-C6 173°; C7-C8-C9-N10 73°; C8-C9-N10-H28 59° | 0.0
- 2: C1-C2-C5-C6 57°; C7-C8-C9-N10 180°; C8-C9-N10-H28 -177° | 1.3
- 3: C1-C2-C5-C6 172°; C7-C8-C9-N10 63°; C8-C9-N10-H28 -58° | 4.7
- 4: C1-C2-C5-C6 48°; C7-C8-C9-N10 172°; C8-C9-N10-H28 -62° | 6.0
- 5: C1-C2-C5-C6 -66°; C7-C8-C9-N10 -41°; C8-C9-N10-H28 -175° | 9.9

CN(C)/C=C\C(=O)OCc1ccc(Cl)cc1:

- 1: C1-N2-C4-C5 14°; C4-C5-C6-O7 15°; C5-C6-O8-C9 -178°; C6-O8-C9-C10 -82°; O8-C9-C10-C11 104° | 0.0
- 2: C1-N2-C4-C5 15°; C4-C5-C6-O7 17°; C5-C6-O8-C9 -179°; C6-O8-C9-C10 -79°; O8-C9-C10-C11 108° | 0.1
- 3: C1-N2-C4-C5 -165°; C4-C5-C6-O7 13°; C5-C6-O8-C9 -172°; C6-O8-C9-C10 87°; O8-C9-C10-C11 89° | 1.2
- 4: C1-N2-C4-C5 172°; C4-C5-C6-O7 15°; C5-C6-O8-C9 -178°; C6-O8-C9-C10 -85°; O8-C9-C10-C11 95° | 3.1

CP(C)[C@@H]1O[C@@H]1C(=O)O:

- 1: C1-P2-C4-O5 158°; O5-C6-C7-O8 -180°; C6-C7-O9-H18 -3°; hydrogen bond O9-H···O5 2.07 Å | 0.0
- 2: C1-P2-C4-O5 -116°; O5-C6-C7-O8 -19°; C6-C7-O9-H18 177° | 5.2
- 3: C1-P2-C4-O5 -85°; O5-C6-C7-O8 -173°; C6-C7-O9-H18 -178° | 5.9

18
CP(C)[C@@H]1O[C@@H]1C(=O)O conformer 1, 0.0 kJ/mol
C -1.728 -0.938 0.171
P -0.811 0.626 -0.116
C -1.307 1.568 1.379
C 0.813 0.026 0.490
O 1.996 0.720 0.035
C 1.789 -0.619 -0.402
C 1.502 -0.804 -1.867
O 1.311 -1.889 -2.340
O 1.489 0.319 -2.588
H -1.406 -1.681 -0.558
H -1.576 -1.330 1.178
H -2.791 -0.755 0.022
H -2.345 1.879 1.271
H -0.695 2.465 1.463
H -1.209 0.977 2.291
H 0.875 -0.259 1.538
H 2.458 -1.363 0.010
H 1.635 1.058 -1.977

18
CP(C)[C@@H]1O[C@@H]1C(=O)O conformer 2, 5.2 kJ/mol
C 2.179 -0.905 1.077
P 0.579 -0.000 0.993
C 1.163 1.568 0.248
C -0.063 -0.853 -0.521
O -0.282 -0.115 -1.726
C -1.417 -0.662 -1.079
C -2.333 0.313 -0.417
O -2.056 1.440 -0.111
O -3.527 -0.257 -0.172
H 2.724 -0.872 0.134
H 2.002 -1.944 1.356
H 2.793 -0.454 1.856
H 1.761 1.393 -0.646
H 0.305 2.183 -0.007
H 1.766 2.086 0.993
H 0.362 -1.841 -0.689
H -1.904 -1.483 -1.589
H -4.052 0.402 0.299

18
CP(C)[C@@H]1O[C@@H]1C(=O)O conformer 3, 5.9 kJ/mol
C 1.172 2.138 0.126
P 0.329 0.615 0.707
C 1.794 -0.454 1.001
C -0.095 -0.061 -0.944
O -1.306 0.411 -1.552
C -1.257 -0.942 -1.152
C -2.093 -1.392 0.004
O -1.998 -2.499 0.466
O -2.945 -0.463 0.446
H 1.933 1.924 -0.626
H 0.433 2.818 -0.295
H 1.642 2.631 0.976
H 2.472 -0.473 0.146
H 1.467 -1.469 1.224
H 2.335 -0.076 1.868
H 0.725 -0.180 -1.652
H -1.208 -1.674 -1.949
H -3.399 -0.853 1.204

CP(C)[C@@H]1O[C@H]1C(=O)O:

- 1: C1-P2-C4-O5 -63°; O5-C6-C7-O8 -173°; C6-C7-O9-H18 -6°; hydrogen bond O9-H···O5 2.02 Å | 0.0
- 2: C1-P2-C4-O5 169°; O5-C6-C7-O8 -175°; C6-C7-O9-H18 -6°; hydrogen bond O9-H···O5 2.02 Å | 2.0
- 3: C1-P2-C4-O5 175°; O5-C6-C7-O8 28°; C6-C7-O9-H18 -178° | 3.7
- 4: C1-P2-C4-O5 59°; O5-C6-C7-O8 -175°; C6-C7-O9-H18 -6°; hydrogen bond O9-H···O5 2.02 Å | 5.2
- 5: C1-P2-C4-O5 54°; O5-C6-C7-O8 26°; C6-C7-O9-H18 -177° | 8.0

18
CP(C)[C@@H]1O[C@H]1C(=O)O conformer 1, 0.0 kJ/mol
C -1.030 -1.802 -1.410
P -1.039 -1.189 0.321
C 0.567 -1.867 0.886
C -0.548 0.538 -0.047
O 0.741 0.812 -0.649
C 0.501 1.259 0.688
C 0.385 2.746 0.853
O 0.301 3.273 1.925
O 0.359 3.426 -0.302
H -0.085 -1.587 -1.907
H -1.845 -1.342 -1.968
H -1.197 -2.878 -1.402
H 0.759 -1.581 1.919
H 1.392 -1.545 0.251
H 0.496 -2.953 0.854
H -1.343 1.148 -0.468
H 1.059 0.756 1.466
H 0.527 2.786 -1.011

18
CP(C)[C@@H]1O[C@H]1C(=O)O conformer 2, 2.0 kJ/mol
C 0.716 -1.875 0.987
P 1.320 -0.165 0.698
C 2.357 -0.454 -0.789
C -0.182 0.445 -0.154
O -0.258 1.869 -0.374
C -1.148 1.283 0.575
C -2.589 1.240 0.158
O -3.460 0.850 0.882
O -2.809 1.646 -1.100
H 1.549 -2.484 1.334
H -0.045 -1.869 1.766
H 0.302 -2.328 0.085
H 2.665 0.502 -1.207
H 1.832 -1.030 -1.552
H 3.254 -0.997 -0.493
H -0.570 -0.137 -0.989
H -0.967 1.526 1.613
H -1.964 1.978 -1.441

18
CP(C)[C@@H]1O[C@H]1C(=O)O conformer 3, 3.7 kJ/mol
C 2.040 0.892 0.113
P 1.309 -0.792 0.195
C 1.399 -1.076 2.006
C -0.446 -0.279 0.120
O -1.404 -1.336 0.036
C -1.229 -0.520 -1.106
C -2.360 0.412 -1.400
O -3.115 0.868 -0.587
O -2.406 0.702 -2.714
H 3.109 0.824 0.313
H 1.913 1.300 -0.888
H 1.590 1.572 0.838
H 0.808 -1.955 2.258
H 2.434 -1.270 2.288
H 1.031 -0.221 2.574
H -0.780 0.547 0.746
H -0.760 -0.993 -1.959
H -3.134 1.325 -2.832

18
CP(C)[C@@H]1O[C@H]1C(=O)O conformer 4, 5.2 kJ/mol
C -2.116 0.591 -0.214
P -1.045 0.488 1.269
C -1.109 -1.317 1.602
C 0.616 0.505 0.486
O 0.943 1.647 -0.329
C 0.895 0.360 -0.953
C 2.224 -0.193 -1.372
O 2.333 -1.219 -1.981
O 3.275 0.541 -0.980
H -3.154 0.620 0.117
H -1.911 1.520 -0.744
H -1.988 -0.255 -0.889
H -0.386 -1.575 2.374
H -2.100 -1.567 1.980
H -0.909 -1.909 0.708
H 1.421 0.217 1.159
H 0.089 0.197 -1.654
H 2.921 1.350 -0.579